# Calculated effects of one substituent (gas phase, 298.15 K, from a machine-learned potential, ±3 kJ/mol)

## Bond dissociation enthalpy

substituent	molecule	product	bond dissociation enthalpy (kJ/mol)
propynyl	CC#CCSSCS(C)(=O)=O	[CH2]C#CC + CS(=O)(=O)CS[S]	209
carboxy	CS(=O)(=O)CSSCC(=O)O	CS(=O)(=O)CS[S] + [CH2]C(=O)O	235
dimethylphosphino	CP(C)CSSCS(C)(=O)=O	[CH2]P(C)C + CS(=O)(=O)CS[S]	244
dihydroxyboryl	CS(=O)(=O)CSSCB(O)O	CS(=O)(=O)CS[S] + [CH2]B(O)O	255
H	CSSCS(C)(=O)=O	[CH3] + CS(=O)(=O)CS[S]	257
ethyl	CCCSSCS(C)(=O)=O	[CH2]CC + CS(=O)(=O)CS[S]	262
hydroxymethyl	CS(=O)(=O)CSSCCO	CS(=O)(=O)CS[S] + [CH2]CO	269

## Hydrolysis of the C(=O)-O bond with O

substituent	molecule	product	reaction enthalpy (kJ/mol)
acetamido	CC(=O)COC(=O)C(N)NC(C)=O	CC(=O)CO + CC(=O)NC(N)C(=O)O	-11
carbamoyl	CC(=O)COC(=O)C(N)C(N)=O	CC(=O)CO + NC(=O)C(N)C(=O)O	-6
carboxy	CC(=O)COC(=O)C(N)C(=O)O	CC(=O)CO + NC(C(=O)O)C(=O)O	-5
formyl	CC(=O)COC(=O)C(N)C=O	CC(=O)CO + NC(C=O)C(=O)O	-4
aminomethyl	CC(=O)COC(=O)C(N)CN	CC(=O)CO + NCC(N)C(=O)O	-4
acetyl	CC(=O)COC(=O)C(N)C(C)=O	CC(=O)C(N)C(=O)O + CC(=O)CO	-2
hydroxy	CC(=O)COC(=O)C(N)O	CC(=O)CO + NC(O)C(=O)O	-2
amino	CC(=O)COC(=O)C(N)N	CC(=O)CO + NC(N)C(=O)O	-2
mercapto	CC(=O)COC(=O)C(N)S	CC(=O)CO + NC(S)C(=O)O	-1
H	CC(=O)COC(=O)CN	CC(=O)CO + NCC(=O)O	1
methylthio	CSC(N)C(=O)OCC(C)=O	CC(=O)CO + CSC(N)C(=O)O	1
dimethylamino	CC(=O)COC(=O)C(N)N(C)C	CC(=O)CO + CN(C)C(N)C(=O)O	2
benzyl	CC(=O)COC(=O)C(N)Cc1ccccc1	CC(=O)CO + NC(Cc1ccccc1)C(=O)O	3
fluoro	CC(=O)COC(=O)C(N)F	CC(=O)CO + NC(F)C(=O)O	4
cyclopropyl	CC(=O)COC(=O)C(N)C1CC1	CC(=O)CO + NC(C(=O)O)C1CC1	4
trifluoromethyl	CC(=O)COC(=O)C(N)C(F)(F)F	CC(=O)CO + NC(C(=O)O)C(F)(F)F	4
bromo	CC(=O)COC(=O)C(N)Br	CC(=O)CO + NC(Br)C(=O)O	5
ethynyl	C#CC(N)C(=O)OCC(C)=O	C#CC(N)C(=O)O + CC(=O)CO	5
vinyl	C=CC(N)C(=O)OCC(C)=O	C=CC(N)C(=O)O + CC(=O)CO	5
methylsulfonyl	CC(=O)COC(=O)C(N)S(C)(=O)=O	CC(=O)CO + CS(=O)(=O)C(N)C(=O)O	6
methyl	CC(=O)COC(=O)C(C)N	CC(=O)CO + CC(N)C(=O)O	6
nitro	CC(=O)COC(=O)C(N)[N+](=O)[O-]	CC(=O)CO + NC(C(=O)O)[N+](=O)[O-]	6
chloro	CC(=O)COC(=O)C(N)Cl	CC(=O)CO + NC(Cl)C(=O)O	6
hydroxymethyl	CC(=O)COC(=O)C(N)CO	CC(=O)CO + NC(CO)C(=O)O	6
ethyl	CCC(N)C(=O)OCC(C)=O	CC(=O)CO + CCC(N)C(=O)O	6
tert-butyl	CC(=O)COC(=O)C(N)C(C)(C)C	CC(=O)CO + CC(C)(C)C(N)C(=O)O	6
cyano	CC(=O)COC(=O)C(N)C#N	CC(=O)CO + N#CC(N)C(=O)O	7
isopropyl	CC(=O)COC(=O)C(N)C(C)C	CC(=O)CO + CC(C)C(N)C(=O)O	7
methoxy	COC(N)C(=O)OCC(C)=O	CC(=O)CO + COC(N)C(=O)O	7
phenyl	CC(=O)COC(=O)C(N)c1ccccc1	CC(=O)CO + NC(C(=O)O)c1ccccc1	8